Distorted molecules, calculated positions (pm) and forces (nN, ±0.014). Atoms in the order of the SMILES, hydrogens last

## C=C[C@H](N/C=C\[C@@H]1CO1)B(O)O

Energy above the relaxed shape: 1428 zJ

atom x y z Fx Fy Fz
C1 -22.5 323.3 -77.2 7.883 -10.229 8.449
C2 -54.5 201.6 1.4 0.744 5.521 -3.894
C3 50.9 98.8 75.6 2.860 7.048 -6.509
N4 56.1 -29.1 5.0 -16.486 -6.031 32.101
C5 -83.0 -78.2 21.2 6.707 -11.067 -14.543
C6 -130.7 -193.8 -50.7 31.001 17.669 -4.103
C7 -45.8 -237.3 -185.8 -8.663 0.164 6.494
C8 83.7 -287.1 -182.6 9.623 -9.903 1.325
O9 63.9 -167.9 -232.4 -1.476 8.015 -4.216
B10 43.4 102.7 229.5 -6.086 13.916 -7.101
O11 78.7 8.5 299.0 5.890 -12.072 5.083
O12 -14.4 235.3 281.8 3.947 -8.146 2.064
H13 -85.7 393.7 -108.5 -4.407 3.411 -2.149
H14 89.5 353.4 -67.3 -3.214 -0.650 -0.906
H15 -164.9 185.2 -4.1 1.627 -0.903 0.953
H16 157.6 154.3 39.6 -3.891 -1.945 2.174
H17 86.9 -10.5 -65.8 11.115 5.480 -29.597
H18 -127.0 -56.2 101.3 -5.387 3.815 10.165
H19 -206.7 -230.0 -44.3 -25.016 -11.632 2.708
H20 -122.7 -281.0 -248.6 0.935 0.347 -1.546
H21 157.5 -284.5 -95.9 -2.438 -0.706 -0.919
H22 119.3 -367.3 -261.5 -1.395 2.064 2.443
H23 125.4 -63.7 240.7 -2.351 2.925 2.669
H24 9.4 201.2 373.6 -1.522 2.907 -1.146

## COCCOC(=O)/C=C/[N+](=O)[O-]

Energy above the relaxed shape: 171 zJ

atom x y z Fx Fy Fz
C1 127.8 309.7 135.7 0.022 0.001 0.000
O2 33.5 254.4 46.6 -0.009 -0.020 -0.019
C3 96.5 186.4 -59.1 0.006 0.027 0.060
C4 -9.3 127.1 -148.2 -0.029 -0.004 -0.044
O5 -86.2 26.2 -80.1 -0.012 -0.057 0.026
C6 -29.4 -94.3 -72.7 0.045 0.065 -0.029
O7 78.2 -123.4 -118.6 -0.007 -0.030 0.011
C8 -118.2 -188.2 0.4 -0.209 0.114 0.058
C9 -77.5 -313.0 19.7 0.261 -1.628 0.383
N10 -161.6 -408.2 90.8 1.853 -6.425 1.134
O11 -270.7 -371.5 131.6 1.922 -1.523 -0.429
O12 -105.3 -543.1 106.7 -3.791 9.414 -1.170
H13 72.4 358.1 215.6 -0.001 0.001 -0.012
H14 190.7 383.7 85.3 0.002 -0.003 0.014
H15 192.1 232.0 178.2 -0.012 0.009 0.002
H16 156.9 255.6 -119.2 0.014 -0.002 -0.009
H17 162.9 108.1 -21.1 -0.003 -0.006 -0.007
H18 36.4 83.7 -236.9 -0.010 -0.001 0.010
H19 -82.1 202.7 -175.8 0.006 -0.002 0.000
H20 -213.9 -154.0 36.5 -0.014 0.070 0.001
H21 16.3 -354.4 -13.3 -0.033 0.001 0.021